Proton affinities, calculated (gas phase, 298.15 K, ±0.02 eV):

CC#CC=CC(O)CF

| ion formed | atom | proton affinity (eV) |
| --- | --- | --- |
| CC#CC=CC([OH2+])CF | O | 8.251 |

CC#CC=CC(O)S

| ion formed | atom | proton affinity (eV) |
| --- | --- | --- |
| CC#CC=CC([OH2+])S | O | 8.469 |

CC#CC=CC(O)c1ccc(C)cc1

| ion formed | atom | proton affinity (eV) |
| --- | --- | --- |
| CC#CC=CC([OH2+])c1ccc(C)cc1 | O | 8.908 |

CC(=O)C(O)C=CC1CCC1

| ion formed | atom | proton affinity (eV) |
| --- | --- | --- |
| CC(=[OH+])C(O)C=CC1CCC1 | O | 8.866 |
| CC(=O)C([OH2+])C=CC1CCC1 | O | 8.653 |

CC(=O)C(O)C=CC=O

| ion formed | atom | proton affinity (eV) |
| --- | --- | --- |
| CC(=O)C(O)C=CC=[OH+] | O | 8.881 |
| CC(=[OH+])C(O)C=CC=O | O | 8.398 |

CC(=O)C=CC(O)C1CO1

| ion formed | atom | proton affinity (eV) |
| --- | --- | --- |
| CC(=[OH+])C=CC(O)C1CO1 | O | 8.867 |
| CC(=O)C=CC(O)C1C[OH+]1 | O | 8.769 |

CC(=O)CC(O)C=CC=O

| ion formed | atom | proton affinity (eV) |
| --- | --- | --- |
| CC(=O)CC(O)C=CC=[OH+] | O | 9.131 |
| CC(=[OH+])CC(O)C=CC=O | O | 8.750 |

CC(=O)CC(O)C=CCO

| ion formed | atom | proton affinity (eV) |
| --- | --- | --- |
| CC(=O)CC(O)C=CC[OH2+] | O | 9.387 |
| CC(=[OH+])CC(O)C=CCO | O | 9.033 |